## C60 fullerenes with a closed shell (from a machine-learned potential, ±0.17 eV), computed

| cage | pairs of pentagons that share an edge | roundness (shortest over longest axis) | energy above the lowest C60 cage with a closed shell (eV) |
| --- | --- | --- | --- |
| C60 no. 296 | 11 | 0.58 | 10.46 |
| C60 no. 1589 | 6 | 0.73 | 6.04 |
| C60 no. 1441 | 7 | 0.75 | 7.12 |
| C60 no. 1085 | 5 | 0.77 | 4.51 |
| C60 no. 19 | 13 | 0.49 | 12.79 |
| C60 no. 1251 | 8 | 0.62 | 9.69 |
| C60 no. 1270 | 7 | 0.71 | 7.09 |
| C60 no. 545 | 10 | 0.71 | 9.17 |
| C60 no. 500 | 10 | 0.67 | 9.30 |
| C60 no. 767 | 7 | 0.71 | 6.92 |
| C60 no. 181 | 9 | 0.66 | 7.92 |
| C60 no. 1762 | 6 | 0.92 | 5.61 |
| C60 no. 1780 | 4 | 0.84 | 4.25 |
| C60 no. 108 | 11 | 0.60 | 10.95 |
| C60 no. 1426 | 7 | 0.76 | 7.22 |
| C60 no. 456 | 10 | 0.62 | 10.02 |
| C60 no. 1444 | 7 | 0.74 | 7.05 |
| C60 no. 282 | 10 | 0.65 | 9.15 |
| C60 no. 250 | 10 | 0.65 | 10.09 |
| C60 no. 866 | 8 | 0.76 | 7.44 |
| C60 no. 1296 | 6 | 0.77 | 5.61 |
| C60 no. 211 | 11 | 0.59 | 10.56 |
| C60 no. 662 | 8 | 0.74 | 7.62 |
| C60 no. 8 | 12 | 0.51 | 12.30 |
| C60 no. 906 | 7 | 0.77 | 6.00 |
| C60 no. 1625 | 7 | 0.76 | 6.98 |
| C60 no. 1039 | 8 | 0.69 | 8.23 |
| C60 no. 220 | 10 | 0.55 | 10.31 |
| C60 no. 227 | 9 | 0.69 | 8.51 |
| C60 no. 561 | 8 | 0.71 | 7.33 |

---

## Isomers of C42 with a closed shell (±4 kcal/mol)

| cage | pairs of pentagons that share an edge | roundness (shortest over longest axis) | energy above the lowest C42 cage with a closed shell (kcal/mol) |
| --- | --- | --- | --- |
| C42 no. 3 | 14 | 0.65 | 100.4 |
| C42 no. 1 | 16 | 0.62 | 130.0 |
| C42 no. 20 | 12 | 0.81 | 67.5 |
| C42 no. 13 | 12 | 0.70 | 61.0 |
| C42 no. 15 | 13 | 0.71 | 91.2 |
| C42 no. 38 | 13 | 0.69 | 104.3 |

---

## Isomers of C52 with a closed shell (machine-learned potential, ±0.17 eV)

| cage | pairs of pentagons that share an edge | roundness (shortest over longest axis) | energy above the lowest C52 cage with a closed shell (eV) |
| --- | --- | --- | --- |
| C52 no. 328 | 6 | 0.81 | 0.86 |
| C52 no. 338 | 8 | 0.73 | 2.98 |
| C52 no. 177 | 10 | 0.74 | 4.35 |
| C52 no. 24 | 11 | 0.61 | 5.71 |
| C52 no. 46 | 11 | 0.63 | 5.73 |
| C52 no. 85 | 11 | 0.64 | 5.82 |
| C52 no. 30 | 12 | 0.59 | 6.36 |
| C52 no. 4 | 14 | 0.54 | 8.26 |

---

## Isomers of C56 with a closed shell (machine-learned potential, ±4 kcal/mol)

| cage | pairs of pentagons that share an edge | roundness (shortest over longest axis) | energy above the lowest C56 cage with a closed shell (kcal/mol) |
| --- | --- | --- | --- |
| C56 no. 160 | 10 | 0.64 | 149.6 |
| C56 no. 494 | 9 | 0.69 | 131.8 |
| C56 no. 99 | 10 | 0.70 | 132.3 |
| C56 no. 299 | 10 | 0.64 | 143.9 |

---

## Isomers of C60 with a closed shell (machine-learned potential, ±4 kcal/mol)

- C60 no. 1280: pairs of pentagons that share an edge 6, roundness (shortest over longest axis) 0.74, energy above the lowest C60 cage with a closed shell 123.2 kcal/mol
- C60 no. 1637: pairs of pentagons that share an edge 6, roundness (shortest over longest axis) 0.77, energy above the lowest C60 cage with a closed shell 136.3 kcal/mol
- C60 no. 1320: pairs of pentagons that share an edge 7, roundness (shortest over longest axis) 0.77, energy above the lowest C60 cage with a closed shell 154.0 kcal/mol
- C60 no. 857: pairs of pentagons that share an edge 7, roundness (shortest over longest axis) 0.73, energy above the lowest C60 cage with a closed shell 155.8 kcal/mol
- C60 no. 1417: pairs of pentagons that share an edge 7, roundness (shortest over longest axis) 0.74, energy above the lowest C60 cage with a closed shell 163.0 kcal/mol
- C60 no. 1653: pairs of pentagons that share an edge 7, roundness (shortest over longest axis) 0.79, energy above the lowest C60 cage with a closed shell 166.4 kcal/mol
- C60 no. 992: pairs of pentagons that share an edge 7, roundness (shortest over longest axis) 0.74, energy above the lowest C60 cage with a closed shell 169.8 kcal/mol
- C60 no. 910: pairs of pentagons that share an edge 8, roundness (shortest over longest axis) 0.76, energy above the lowest C60 cage with a closed shell 173.9 kcal/mol
- C60 no. 407: pairs of pentagons that share an edge 9, roundness (shortest over longest axis) 0.65, energy above the lowest C60 cage with a closed shell 214.3 kcal/mol
- C60 no. 981: pairs of pentagons that share an edge 9, roundness (shortest over longest axis) 0.65, energy above the lowest C60 cage with a closed shell 226.3 kcal/mol
- C60 no. 37: pairs of pentagons that share an edge 14, roundness (shortest over longest axis) 0.51, energy above the lowest C60 cage with a closed shell 310.0 kcal/mol
- C60 no. 17: pairs of pentagons that share an edge 14, roundness (shortest over longest axis) 0.50, energy above the lowest C60 cage with a closed shell 310.7 kcal/mol

---

| cage | pairs of pentagons that share an edge | roundness (shortest over longest axis) | energy above the lowest C60 cage with a closed shell (kcal/mol) |
| --- | --- | --- | --- |
| C60 no. 1083 | 12 | 0.72 | 248.0 |
| C60 no. 13 | 14 | 0.49 | 320.6 |
| C60 no. 659 | 9 | 0.67 | 210.2 |
| C60 no. 178 | 11 | 0.62 | 250.6 |
| C60 no. 1065 | 10 | 0.68 | 221.0 |
| C60 no. 1548 | 6 | 0.74 | 143.0 |
| C60 no. 351 | 8 | 0.61 | 206.9 |
| C60 no. 1772 | 5 | 0.77 | 112.9 |
| C60 no. 372 | 8 | 0.66 | 179.2 |
| C60 no. 953 | 7 | 0.77 | 156.7 |
| C60 no. 87 | 11 | 0.59 | 243.3 |
| C60 no. 1064 | 9 | 0.73 | 213.4 |
| C60 no. 660 | 8 | 0.67 | 175.1 |
| C60 no. 546 | 8 | 0.73 | 161.9 |
| C60 no. 1196 | 10 | 0.61 | 244.6 |
| C60 no. 316 | 9 | 0.62 | 202.8 |
| C60 no. 16 | 13 | 0.50 | 310.4 |
| C60 no. 261 | 10 | 0.75 | 208.0 |
| C60 no. 710 | 9 | 0.65 | 195.6 |
| C60 no. 7 | 13 | 0.51 | 298.7 |
| C60 no. 448 | 10 | 0.62 | 218.2 |
| C60 no. 998 | 7 | 0.69 | 176.3 |
| C60 no. 1077 | 10 | 0.70 | 218.1 |
| C60 no. 702 | 8 | 0.68 | 180.3 |
| C60 no. 1503 | 5 | 0.74 | 112.9 |
| C60 no. 254 | 11 | 0.63 | 279.7 |
| C60 no. 451 | 8 | 0.62 | 183.3 |
| C60 no. 940 | 7 | 0.71 | 154.4 |
| C60 no. 110 | 9 | 0.66 | 206.5 |
| C60 no. 1682 | 5 | 0.84 | 117.2 |